# Geometry (computed, isolated molecules, Å, at the energy minimum)

## COC(=O)/C=C\C(C=O)C=O, C7H8O4

Rotational constants (GHz): 2.327, 0.552, 0.487

19
COC(=O)/C=C\C(C=O)C=O
O -0.7651 -0.6300 1.0930
H 1.1297 1.0758 1.4486
C 2.9699 -0.4517 -1.0761
C -3.3785 -0.5777 1.1493
H -1.3151 1.0395 -1.6994
O -2.6536 0.0146 0.0647
H -3.0978 -0.1093 2.0886
H 3.7663 -0.8885 -0.4560
C 1.6918 -0.1210 -0.3362
O 3.1020 1.2457 1.0564
C -1.3222 -0.0857 0.1654
C -0.6628 0.5465 -0.9941
O 3.1279 -0.2666 -2.2567
C 0.6555 0.5016 -1.2194
H 1.0437 0.9712 -2.1140
H -4.4244 -0.4027 0.9286
H 1.3008 -1.0341 0.1233
C 2.0002 0.8145 0.8296
H -3.1683 -1.6423 1.2043

## CC(=O)[C@@H]1C[C@@H]2OC[C@H]2[C@H]2CCC[C@H](OC(F)(F)F)[C@H]2[C@@H]1B(O)O, C15H22BF3O5

Rotational constants (GHz): 0.291, 0.223, 0.170

46
CC(=O)[C@@H]1C[C@@H]2OC[C@H]2[C@H]2CCC[C@H](OC(F)(F)F)[C@H]2[C@@H]1B(O)O
F 1.7882 2.0156 -3.4735
H -0.8763 -2.3175 3.6894
O -3.3743 -1.2820 -0.7368
C 1.0713 2.4376 2.1957
C -0.7831 -1.5747 -2.5998
C 1.5105 2.5616 0.7305
O 0.3524 -2.9212 2.0796
H 2.5963 2.6074 0.6653
H 0.7178 -1.5151 3.5966
C 0.8170 0.9805 2.5513
C -0.4116 0.9796 0.3003
H 1.0180 -1.5206 -3.7318
O -3.2113 0.6724 0.5248
H -1.2068 -2.8125 -0.1545
H -1.6079 -1.3034 1.6266
H 0.1489 2.9985 2.3598
H 0.1074 -0.0261 -3.7539
H 0.4197 -3.1517 -0.7423
H -2.9262 -1.8402 -1.3925
O 0.9374 1.7661 -1.5121
C 1.0025 1.3890 -0.1072
C 2.0746 1.7569 -2.2054
H -1.2825 0.9229 2.2534
H 1.7052 0.3826 2.3224
B -2.6217 -0.2422 -0.3076
O -1.7990 -2.2344 -2.7324
H -0.9977 1.9021 0.2909
C 0.0079 -1.1121 -3.7866
H -4.1357 0.4527 0.6641
H 1.1232 3.4793 0.2872
C -0.4064 0.4722 1.7835
C -0.5756 -1.0333 1.8544
H 1.6823 0.5400 -0.0325
F 2.7024 0.5687 -2.1617
C -0.1158 -1.9214 3.0202
C -0.2160 -2.3816 -0.2992
H 0.7500 -0.8167 -1.3824
F 2.9655 2.6641 -1.7928
H -1.2294 0.6947 -1.6163
H -0.4740 -1.4199 -4.7088
C 0.3328 -1.9358 1.0247
H 1.8262 2.8764 2.8464
H 0.6388 0.8706 3.6214
C -1.1133 0.0535 -0.7310
C -0.2735 -1.1634 -1.2292
H 1.3419 -1.5192 0.9017

## CC[C@@H]1C[C@@H]1CC(C)=O, C8H14O

Rotational constants (GHz): 2.196, 1.130, 0.911

23
CC[C@@H]1C[C@@H]1CC(C)=O
C 1.8415 -1.3305 -0.8349
H 2.9037 -1.4906 -0.9394
C 1.3533 -0.4214 0.2617
C -0.4671 0.3505 1.8383
C -0.7268 1.4694 -1.6975
C -1.7938 0.0742 2.4998
H -2.0696 0.9055 3.1407
H -2.5565 -0.0621 1.7316
H 1.2284 -2.1915 -1.0666
O 0.0804 1.4265 1.9307
H 2.1164 0.0758 0.8432
H -0.7104 -0.6865 -1.6104
H 1.9868 0.7746 -1.4550
H -0.6399 -1.2374 0.4305
H 0.1399 -0.0270 -2.9793
C 0.1387 -0.7991 1.0587
C -0.0444 0.1241 -1.9131
H -0.9205 1.6492 -0.6407
H -0.0919 2.2819 -2.0510
C 1.2655 0.0160 -1.1769
H -1.7494 -0.8490 3.0773
H -1.6717 1.5241 -2.2371
H 0.3875 -1.5768 1.7893

## COCC[P@@H]C(C)C, C6H15OP

Rotational constants (GHz): 2.416, 0.983, 0.853

23
COCC[P@@H]C(C)C
H 0.2873 -2.6497 2.1341
H 2.2970 1.6267 -0.1486
H 0.3093 2.9776 -0.7234
H 0.3030 2.5299 0.9939
H -0.4854 -3.5026 0.7940
O -1.0109 1.4847 -0.2021
H 1.2530 -3.2136 0.7692
H -0.6425 -2.4578 -1.4617
C 0.2911 -2.7819 1.0522
C 1.3344 1.1275 -0.2770
P 1.3062 -0.2491 0.9613
C 0.0581 -1.4621 0.3188
H 1.0514 -1.9693 -1.5378
H -3.0055 1.7924 -0.0993
H -2.0631 2.6941 1.1090
H -2.0708 3.2228 -0.5883
C 0.2327 2.1333 -0.0271
H 1.2855 0.7653 -1.3035
H 2.4425 -0.9267 0.4550
C -2.0889 2.3495 0.0709
C 0.0612 -1.6686 -1.1888
H -0.9117 -1.0580 0.6163
H -0.2339 -0.7645 -1.7170

## Cc1ccc(N2CC2)cc1, C9H11N

Rotational constants (GHz): 4.090, 0.791, 0.691

21
Cc1ccc(N2CC2)cc1
H 2.0727 1.7743 0.6428
H -2.4459 1.2032 1.3329
H -0.8726 -1.8114 -1.0312
C -3.1190 -0.3368 -0.0849
H -3.6299 1.8297 0.0809
H 3.6159 -1.5809 0.5152
C -0.2250 -1.0260 -0.6653
C 1.1244 -1.2736 -0.4447
H 3.8477 0.0934 1.0191
C 1.9779 -0.2763 0.0248
H -3.9595 -0.5918 -0.7129
C 0.0863 1.2441 0.0537
C -0.7557 0.2380 -0.4158
H -2.7629 -1.1208 0.5714
C 3.4420 -0.5434 0.2348
H 1.5186 -2.2636 -0.6359
C 1.4338 0.9836 0.2699
N -2.1113 0.5155 -0.7008
C -2.9284 1.0629 0.3737
H -0.3190 2.2279 0.2483
H 4.0098 -0.3481 -0.6760

## Nc1ccc(NC(=S)NCCO)cc1, C9H13N3OS

Rotational constants (GHz): 1.178, 0.310, 0.272

27
Nc1ccc(NC(=S)NCCO)cc1
H -2.1415 -3.9282 2.4514
C -0.5120 2.5525 -2.5478
H -0.5626 1.1092 1.4063
H 1.3073 1.5830 -3.1760
N 1.8015 0.3201 0.4885
H -0.1498 0.6008 -3.3663
C -1.4084 -0.7721 2.0045
H -3.1185 -2.5946 2.6685
C -1.2137 -2.1522 2.1157
H -0.6207 3.0236 -3.5309
N 0.6568 0.6629 -1.4611
H -0.0502 0.0756 -1.0490
H 1.9107 -2.3154 0.7881
O -0.0040 3.4602 -1.5970
C -0.4145 0.0398 1.4790
C -0.0032 -2.6987 1.6812
H -1.5091 2.2678 -2.2059
H 2.6182 0.5480 1.0289
C 1.7294 0.9564 -0.7067
C 0.9819 -1.8868 1.1381
C 0.3576 1.3157 -2.7177
S 2.9508 2.0126 -1.1703
N -2.1813 -2.9568 2.7078
H 0.9602 3.3868 -1.5835
C 0.7872 -0.5123 1.0381
H -2.3360 -0.3338 2.3482
H 0.1640 -3.7641 1.7680